## Vibrations of COc1ccc(C=C=CC(C)=O)cc1, C12H12O2 (computed, isolated molecules, harmonic)

Vibrational wavenumbers, cm⁻¹: 29, 40, 47, 80, 103, 121, 140, 206, 222, 266, 330, 348, 362, 389, 424, 476, 512, 517, 553, 580, 628, 657, 723, 766, 780, 805, 825, 850, 852, 906, 949, 982, 1011, 1029, 1046, 1078, 1087, 1130, 1183, 1194, 1213, 1220, 1259, 1272, 1291, 1335, 1339, 1398, 1422, 1465, 1471, 1480, 1482, 1507, 1518, 1555, 1627, 1662, 1744, 1992, 3023, 3048, 3092, 3119, 3145, 3161, 3164, 3167, 3177, 3180, 3207, 3223
Zero-point energy: 130.4 kcal/mol
Entropy at 298.15 K (vibrations below 60 cm^-1 counted as 60): 493.4 J/(mol K)
Rotational constants (GHz): 2.105, 0.249, 0.238